**Conformers (calculated, gas phase, atoms numbered as in the SMILES, hydrogens last, from a machine-learned potential, ±0.1 kcal/mol)**

CS/C(CC(N)=O)=N\O:

conformer,shape,energy above the lowest (kcal/mol)
1,C1-S2-C3-C4 -148°; S2-C3-C4-C5 85°; C3-C4-C5-N6 41°; C4-C5-N6-H15 172°; C3-N8-O9-H17 176°,0.00
2,C1-S2-C3-C4 -43°; S2-C3-C4-C5 89°; C3-C4-C5-N6 47°; C4-C5-N6-H15 173°; C3-N8-O9-H17 -9°,0.15
3,C1-S2-C3-C4 122°; S2-C3-C4-C5 -67°; C3-C4-C5-N6 155°; C4-C5-N6-H15 -12°; C3-N8-O9-H17 -179°,0.83

CS/C(Cc1ccco1)=N/O:

conformer,shape,energy above the lowest (kcal/mol)
1,C1-S2-C3-C4 -178°; S2-C3-C4-C5 95°; C3-C4-C5-C6 89°; C3-N10-O11-H20 -178°,0.00
2,C1-S2-C3-C4 178°; S2-C3-C4-C5 -97°; C3-C4-C5-C6 -11°; C3-N10-O11-H20 178°,0.06
3,C1-S2-C3-C4 177°; S2-C3-C4-C5 -97°; C3-C4-C5-C6 1°; C3-N10-O11-H20 179°,0.08
4,C1-S2-C3-C4 -176°; S2-C3-C4-C5 95°; C3-C4-C5-C6 34°; C3-N10-O11-H20 -176°,0.21

CS/C(Cc1ccco1)=N\O:

conformer,shape,energy above the lowest (kcal/mol)
1,C1-S2-C3-C4 139°; S2-C3-C4-C5 -68°; C3-C4-C5-C6 118°; C3-N10-O11-H20 -178°,0.00
2,C1-S2-C3-C4 89°; S2-C3-C4-C5 -60°; C3-C4-C5-C6 110°; C3-N10-O11-H20 -4°,0.38
3,C1-S2-C3-C4 88°; S2-C3-C4-C5 -63°; C3-C4-C5-C6 -83°; C3-N10-O11-H20 -4°,1.09
4,C1-S2-C3-C4 49°; S2-C3-C4-C5 55°; C3-C4-C5-C6 79°; C3-N10-O11-H20 8°,1.23
5,C1-S2-C3-C4 93°; S2-C3-C4-C5 66°; C3-C4-C5-C6 41°; C3-N10-O11-H20 -5°,2.16

CSC/C(=N/O)C(C)(C)C:

conformer,shape,energy above the lowest (kcal/mol)
1,C1-S2-C3-C4 69°; S2-C3-C4-N5 -102°; C4-N5-O6-H16 179°; C3-C4-C7-C8 -112°,0.00
2,C1-S2-C3-C4 165°; S2-C3-C4-N5 98°; C4-N5-O6-H16 179°; C3-C4-C7-C8 -127°,2.29